Reaction enthalpies from bond strengths (calculated, isolated molecules, 298.15 K, bond dissociation enthalpies in kcal/mol, machine-learned potential, ±0.6 kcal/mol):

SC1CN(Cc2ccccc2)CCO1 + hydrogen ([H][H]) → benzene (c1ccccc1) + CN1CCOC(S)C1; broken C-C in SC1CN(Cc2ccccc2)CCO1 96.3, H-H in hydrogen ([H][H]) 104.1; formed C-H in benzene (c1ccccc1) 112.6, C-H in CN1CCOC(S)C1 93.6; ΔH 200.4 - 206.2 = -5.8 kcal/mol

SC1CN(Cl)CCO1 + hydrogen ([H][H]) → hydrogen chloride (Cl) + SC1CNCCO1; broken Cl-N in SC1CN(Cl)CCO1 56.7, H-H in hydrogen ([H][H]) 104.1; formed Cl-H in hydrogen chloride (Cl) 103.0, N-H in SC1CNCCO1 95.8; ΔH 160.8 - 198.8 = -38.0 kcal/mol

c1ccc(CN2CCOCC2)cc1 + methane (C) → CC1CN(Cc2ccccc2)CCO1 + hydrogen ([H][H]); broken C-H in c1ccc(CN2CCOCC2)cc1 97.1, C-H in methane (C) 104.7; formed C-C in CC1CN(Cc2ccccc2)CCO1 89.9, H-H in hydrogen ([H][H]) 104.1; ΔH 201.8 - 194.0 = 7.8 kcal/mol

BrC1CCN(Cc2ccccc2)C1 + water (O) → ON1CCC(Br)C1 + toluene (Cc1ccccc1); broken N-C in BrC1CCN(Cc2ccccc2)C1 66.1, O-H in water (O) 118.6; formed N-O in ON1CCC(Br)C1 59.3, C-H in toluene (Cc1ccccc1) 89.5; ΔH 184.7 - 148.8 = 35.9 kcal/mol

BrC1CCNC1 + chlorine (ClCl) → hydrogen chloride (Cl) + ClC1CC(Br)CN1; broken H-C in BrC1CCNC1 92.4, Cl-Cl in chlorine (ClCl) 57.8; formed H-Cl in hydrogen chloride (Cl) 103.0, C-Cl in ClC1CC(Br)CN1 81.6; ΔH 150.2 - 184.6 = -34.4 kcal/mol